Computed conformers (isolated molecules, atoms numbered as in the SMILES, hydrogens last, ±0.1 kcal/mol)

CC(=O)C[C@@H]1C(=O)NC(=O)[C@H]1Br

{"conformer": "1", "shape": "C1-C2-C4-C5 -174°; C2-C4-C5-C6 56°", "delta_e_kcal_per_mol": 0.00}
{"conformer": "2", "shape": "C1-C2-C4-C5 -177°; C2-C4-C5-C6 57°", "delta_e_kcal_per_mol": 0.01}
{"conformer": "3", "shape": "C1-C2-C4-C5 176°; C2-C4-C5-C6 -174°", "delta_e_kcal_per_mol": 2.45}
{"conformer": "4", "shape": "C1-C2-C4-C5 138°; C2-C4-C5-C6 -73°", "delta_e_kcal_per_mol": 2.80}

CC(=O)C[C@@H]1C(=O)NC(=O)[C@@H]1C(C)(C)C

{"conformer": "1", "shape": "C1-C2-C4-C5 -173°; C2-C4-C5-C6 -162°; C9-C11-C12-C13 60°", "delta_e_kcal_per_mol": 0.00}
{"conformer": "2", "shape": "C1-C2-C4-C5 139°; C2-C4-C5-C6 -68°; C9-C11-C12-C13 -58°", "delta_e_kcal_per_mol": 0.75}
{"conformer": "3", "shape": "C1-C2-C4-C5 -178°; C2-C4-C5-C6 55°; C9-C11-C12-C13 -60°", "delta_e_kcal_per_mol": 1.50}

CC(=O)C[C@@H]1C(=O)NC(=O)[C@@H]1OC(F)(F)F

{"conformer": "1", "shape": "C1-C2-C4-C5 171°; C2-C4-C5-C6 59°; C9-C11-O12-C13 136°; C11-O12-C13-F14 177°", "delta_e_kcal_per_mol": 0.00}
{"conformer": "2", "shape": "C1-C2-C4-C5 -167°; C2-C4-C5-C6 -167°; C9-C11-O12-C13 113°; C11-O12-C13-F14 -56°", "delta_e_kcal_per_mol": 0.62}
{"conformer": "3", "shape": "C1-C2-C4-C5 167°; C2-C4-C5-C6 58°; C9-C11-O12-C13 80°; C11-O12-C13-F14 32°", "delta_e_kcal_per_mol": 2.25}

CC(=O)C[C@@H]1C(=O)NC(=O)[C@H]1OC(F)(F)F

{"conformer": "1", "shape": "C1-C2-C4-C5 -176°; C2-C4-C5-C6 58°; C9-C11-O12-C13 -134°; C11-O12-C13-F14 -58°", "delta_e_kcal_per_mol": 0.00}
{"conformer": "2", "shape": "C1-C2-C4-C5 -174°; C2-C4-C5-C6 58°; C9-C11-O12-C13 -127°; C11-O12-C13-F14 61°", "delta_e_kcal_per_mol": 0.02}
{"conformer": "3", "shape": "C1-C2-C4-C5 -175°; C2-C4-C5-C6 57°; C9-C11-O12-C13 43°; C11-O12-C13-F14 -102°", "delta_e_kcal_per_mol": 3.40}

CC(=O)C[C@@H]1C(=O)NC(=O)[C@H]1S(C)(=O)=O

{"conformer": "1", "shape": "C1-C2-C4-C5 -175°; C2-C4-C5-C6 58°; C9-C11-S12-C13 -65°", "delta_e_kcal_per_mol": 0.00}
{"conformer": "2", "shape": "C1-C2-C4-C5 87°; C2-C4-C5-C6 175°; C9-C11-S12-C13 -70°", "delta_e_kcal_per_mol": 2.58}
{"conformer": "3", "shape": "C1-C2-C4-C5 -179°; C2-C4-C5-C6 57°; C9-C11-S12-C13 39°", "delta_e_kcal_per_mol": 3.79}
{"conformer": "4", "shape": "C1-C2-C4-C5 156°; C2-C4-C5-C6 -76°; C9-C11-S12-C13 -64°", "delta_e_kcal_per_mol": 4.51}
{"conformer": "5", "shape": "C1-C2-C4-C5 -43°; C2-C4-C5-C6 -63°; C9-C11-S12-C13 -66°", "delta_e_kcal_per_mol": 4.87}

CC(=O)C[C@@H]1C(=O)NC(=O)[C@@H]1[Si](C)(C)C

{"conformer": "1", "shape": "C1-C2-C4-C5 179°; C2-C4-C5-C6 -165°; C9-C11-Si12-C13 -57°", "delta_e_kcal_per_mol": 0.00}
{"conformer": "2", "shape": "C1-C2-C4-C5 135°; C2-C4-C5-C6 -70°; C9-C11-Si12-C13 -178°", "delta_e_kcal_per_mol": 1.29}
{"conformer": "3", "shape": "C1-C2-C4-C5 -176°; C2-C4-C5-C6 55°; C9-C11-Si12-C13 -160°", "delta_e_kcal_per_mol": 1.47}